Calculated geometry and vibrations (isolated molecules, Å, at the energy minimum)

O=C[C@@H]1CC[C@@H](CCl)CC1, C8H13ClO:

23
C8H13ClO
H -1.27 1.79 0.96
H 1.84 -0.22 -0.96
H 0.40 0.65 2.42
C -2.17 0.85 -1.48
H -2.90 0.15 -1.07
C 2.37 -1.00 1.61
H 0.37 -1.56 1.35
H -0.95 -1.48 -0.89
Cl -2.84 2.49 -1.23
H 2.36 -0.90 2.71
C -0.88 0.80 0.69
H -0.14 1.45 -1.21
H -2.10 0.70 -2.56
H -1.60 0.07 1.08
H -0.17 -0.77 -2.30
H 1.50 -1.93 -0.84
C -0.25 -0.70 -1.21
C -0.81 0.67 -0.82
O 3.41 -1.25 1.03
C 1.12 -0.94 -0.57
C 0.48 0.57 1.34
H 1.17 1.35 1.01
C 1.04 -0.80 0.94

Vibrational wavenumbers, cm⁻¹: 51, 89, 114, 146, 205, 232, 252, 307, 376, 394, 435, 457, 543, 697, 771, 778, 802, 822, 890, 918, 943, 968, 1001, 1033, 1063, 1079, 1108, 1127, 1140, 1177, 1213, 1243, 1272, 1279, 1301, 1316, 1336, 1343, 1356, 1375, 1387, 1407, 1412, 1427, 1485, 1490, 1492, 1498, 1507, 1778, 2906, 2987, 3008, 3009, 3023, 3028, 3044, 3070, 3075, 3076, 3096, 3098, 3138
Zero-point energy: 522.7 kJ/mol
Entropy at 298.15 K (vibrations below 60 cm^-1 counted as 60): 416.8 J/(mol K)
Rotational constants (GHz): 3.299, 0.474, 0.436

O=C[C@@H]1CC[C@H](CF)CC1, C8H13FO:

23
C8H13FO
H 0.27 1.77 1.92
H 2.32 -0.38 -1.18
F -3.15 -1.48 0.42
C 1.49 0.83 0.39
C 1.32 2.03 -0.51
H 0.61 0.08 2.20
H 1.17 2.99 0.03
H -0.04 -0.18 -1.76
H -1.76 0.36 1.54
H -0.59 -1.71 0.82
C 0.24 -0.89 -0.99
H 1.93 -1.26 0.30
O 1.35 2.01 -1.71
H -2.51 -0.60 -1.27
C -0.97 0.40 0.79
C -2.17 -1.35 -0.55
C -0.86 -0.94 0.08
H -2.08 -2.31 -1.06
H 0.34 -1.87 -1.47
H -1.27 1.16 0.05
H 2.43 1.01 0.92
C 1.58 -0.48 -0.39
C 0.35 0.80 1.43

Vibrational wavenumbers, cm⁻¹: 64, 104, 118, 173, 195, 237, 301, 343, 373, 433, 441, 513, 573, 705, 773, 800, 820, 925, 931, 940, 954, 986, 1009, 1055, 1065, 1101, 1116, 1136, 1163, 1190, 1216, 1235, 1282, 1298, 1317, 1324, 1349, 1372, 1377, 1391, 1397, 1414, 1424, 1432, 1483, 1494, 1497, 1508, 1519, 1778, 2900, 3004, 3006, 3016, 3033, 3035, 3038, 3044, 3076, 3082, 3097, 3098, 3102
Zero-point energy: 527.4 kJ/mol
Entropy at 298.15 K (vibrations below 60 cm^-1 counted as 60): 405.0 J/(mol K)
Rotational constants (GHz): 2.454, 0.775, 0.733

O=C[C@@H]1CC[C@@H](Oc2ccccc2)CC1, C13H16O2:

31
C13H16O2
H 0.64 -2.10 -3.24
H 2.23 1.62 4.44
H 2.19 -0.57 3.17
H -3.82 -0.20 -2.32
C -1.84 -0.52 -1.57
H -3.39 -1.32 -4.49
C 1.43 1.95 3.75
H -2.05 -0.02 -0.64
C -1.35 -1.78 -4.01
H -0.63 -0.62 0.72
H -1.14 -2.27 -4.95
H 0.48 2.92 1.34
H 2.46 1.55 1.96
C -2.84 -0.62 -2.54
C 1.38 -0.21 2.53
C 1.43 -0.89 1.17
C -2.61 -1.25 -3.75
C 0.45 1.15 0.10
C -0.34 -1.69 -3.06
H 2.39 -0.70 0.69
H -0.59 1.67 1.93
O 0.47 -1.04 -0.98
O 0.60 2.75 4.11
H -0.34 1.52 -0.55
C 0.38 1.84 1.46
C -0.58 -1.06 -1.84
C 1.47 1.32 2.38
H 1.40 1.36 -0.39
C 0.33 -0.36 0.27
H 0.45 -0.46 3.04
H 1.33 -1.97 1.27

Vibrational wavenumbers, cm⁻¹: 31, 48, 71, 84, 148, 185, 227, 239, 252, 271, 334, 384, 420, 433, 447, 474, 515, 577, 600, 626, 703, 711, 764, 782, 804, 832, 834, 857, 900, 918, 950, 958, 978, 996, 997, 1014, 1038, 1046, 1060, 1076, 1099, 1110, 1133, 1157, 1170, 1191, 1197, 1242, 1265, 1276, 1286, 1308, 1329, 1334, 1342, 1351, 1361, 1373, 1398, 1408, 1417, 1427, 1488, 1491, 1495, 1501, 1513, 1532, 1635, 1652, 1778, 2908, 2994, 3009, 3024, 3036, 3042, 3044, 3079, 3098, 3100, 3102, 3183, 3190, 3205, 3211, 3219
Zero-point energy: 695.6 kJ/mol
Entropy at 298.15 K (vibrations below 60 cm^-1 counted as 60): 478.3 J/(mol K)
Rotational constants (GHz): 1.814, 0.254, 0.234

O=C[C@@H]1CC[C@H](c2ccc(Cl)cc2)CC1, C13H15ClO:

30
C13H15ClO
H -1.46 -1.40 0.81
H 1.63 0.48 -0.30
H -2.74 2.41 -1.98
Cl 0.85 -5.38 2.28
C -0.16 0.18 -1.42
C -0.04 2.58 0.27
H -1.35 -3.66 1.77
H 2.90 -3.66 1.33
C 1.95 -3.16 1.21
C -2.23 2.45 -1.00
H 0.54 1.18 1.81
C 0.78 -3.79 1.60
C 1.88 -1.88 0.66
H -1.19 -0.15 -1.24
H 0.98 2.94 0.15
H -0.59 3.60 -1.55
C -0.73 2.62 -1.09
H 2.79 -1.38 0.36
H 0.29 -0.55 -2.11
C -0.45 -3.16 1.46
H -1.04 0.87 1.11
C -0.15 1.57 -2.04
C -0.50 -1.88 0.91
C -0.02 1.18 0.87
C 0.66 -1.22 0.51
H -0.55 3.26 0.96
O -2.86 2.36 0.02
C 0.60 0.16 -0.09
H -0.71 1.57 -2.98
H 0.87 1.85 -2.29

Vibrational wavenumbers, cm⁻¹: 33, 45, 62, 93, 146, 174, 196, 217, 258, 298, 338, 364, 371, 416, 436, 450, 487, 536, 557, 642, 683, 725, 733, 771, 797, 818, 839, 842, 886, 928, 938, 949, 964, 981, 985, 1025, 1034, 1066, 1090, 1109, 1114, 1121, 1135, 1189, 1198, 1209, 1214, 1245, 1287, 1304, 1319, 1326, 1334, 1348, 1368, 1380, 1385, 1389, 1406, 1423, 1443, 1482, 1490, 1496, 1505, 1531, 1620, 1646, 1778, 2897, 3002, 3003, 3020, 3030, 3034, 3045, 3072, 3080, 3090, 3097, 3175, 3179, 3210, 3211
Zero-point energy: 658.6 kJ/mol
Entropy at 298.15 K (vibrations below 60 cm^-1 counted as 60): 485.8 J/(mol K)
Rotational constants (GHz): 1.516, 0.218, 0.207

O=C[C@@H]1CC[C@@H](c2ccc([N+](=O)[O-])cc2)CC1, C13H15NO3:

32
C13H15NO3
H -2.09 -0.71 0.30
C 1.01 1.11 2.96
O 2.05 1.26 5.46
H 0.75 0.76 -3.50
H -1.44 1.55 -2.63
H 0.10 1.82 1.17
H 1.79 0.10 -1.33
H 0.06 -1.51 -0.62
C -0.05 -0.46 -0.35
C -1.29 0.48 -2.85
H 1.02 2.06 3.46
H 1.03 -2.36 1.25
H 0.66 1.43 -1.11
H -2.95 0.47 -4.31
H -3.14 -0.06 -1.87
N 2.07 0.14 4.96
C 0.50 -0.30 1.04
C 1.54 -1.26 3.02
H 1.95 -2.10 3.55
H 0.34 -0.88 -3.09
C -1.54 -0.11 -0.42
O 2.50 -0.85 5.51
C -2.08 -0.33 -1.83
C 0.50 0.95 1.68
O -1.24 -0.13 -5.18
C 0.74 0.37 -1.37
C 1.52 -0.01 3.61
C 1.03 -1.39 1.73
C -1.87 0.26 -4.23
C 0.20 0.16 -2.78
H -1.67 0.94 -0.13
H -2.01 -1.39 -2.08

Vibrational wavenumbers, cm⁻¹: 29, 41, 48, 62, 87, 138, 160, 196, 225, 233, 253, 315, 344, 382, 407, 418, 452, 475, 495, 530, 533, 640, 677, 706, 712, 770, 777, 802, 818, 851, 866, 869, 896, 914, 944, 961, 984, 996, 1001, 1034, 1047, 1070, 1077, 1116, 1122, 1134, 1143, 1182, 1199, 1225, 1245, 1265, 1274, 1311, 1315, 1331, 1336, 1342, 1360, 1373, 1377, 1386, 1400, 1406, 1426, 1452, 1486, 1490, 1496, 1505, 1535, 1584, 1648, 1654, 1779, 2905, 2986, 3011, 3020, 3023, 3028, 3042, 3073, 3079, 3082, 3098, 3184, 3187, 3233, 3233
Zero-point energy: 689.7 kJ/mol
Entropy at 298.15 K (vibrations below 60 cm^-1 counted as 60): 515.6 J/(mol K)
Rotational constants (GHz): 1.951, 0.161, 0.159

O=C[C@@H]1CC[C@@H](c2cccs2)CC1, C11H14OS:

27
C11H14OS
C 0.77 2.32 -0.19
C -0.37 -0.41 -0.13
H -1.37 2.19 0.04
H -1.24 -0.23 -0.77
C 0.89 -0.07 -0.95
C -1.35 -2.79 -0.09
H 0.95 -0.74 -1.81
H 1.79 1.62 -1.95
H -1.71 -4.94 0.30
C 0.03 -4.09 1.24
C -0.47 1.99 0.64
H -2.18 -2.56 -0.73
S 0.78 -2.55 1.29
C -1.09 -4.07 0.47
H -1.37 0.30 1.64
H -0.53 2.64 1.51
C -0.42 -1.85 0.27
H 0.65 4.48 0.26
H 1.77 -0.27 -0.33
H 0.38 0.35 1.74
C 0.89 1.38 -1.39
H 0.05 1.57 -2.06
O 0.78 4.18 -1.72
C 0.74 3.77 -0.59
C -0.47 0.53 1.08
H 0.46 -4.92 1.78
H 1.64 2.19 0.46

Vibrational wavenumbers, cm⁻¹: 22, 49, 78, 99, 155, 211, 236, 251, 287, 322, 392, 449, 451, 468, 532, 602, 641, 685, 706, 722, 768, 784, 801, 837, 862, 878, 911, 913, 944, 958, 995, 1040, 1059, 1068, 1075, 1098, 1123, 1135, 1181, 1211, 1228, 1243, 1268, 1287, 1310, 1326, 1330, 1335, 1371, 1375, 1382, 1406, 1413, 1426, 1485, 1486, 1489, 1496, 1505, 1579, 1778, 2903, 2987, 3008, 3017, 3021, 3026, 3040, 3072, 3082, 3085, 3096, 3206, 3224, 3255
Zero-point energy: 595.4 kJ/mol
Entropy at 298.15 K (vibrations below 60 cm^-1 counted as 60): 456.3 J/(mol K)
Rotational constants (GHz): 2.307, 0.310, 0.308